Proton affinities, calculated (gas phase, 298.15 K, from a machine-learned potential, ±0.5 kcal/mol)

C#CCC1CCCC1=O:

ion formed	atom	proton affinity (kcal/mol)
C#CCC1CCCC1=[OH+]	O	204.9

NN1C=CNC=C1:

ion formed	atom	proton affinity (kcal/mol)
N[NH+]1C=CNC=C1	N	224.1
NN1C=C[NH2+]C=C1	N	217.5

NC(=O)CC(=O)C(O)S:

ion formed	atom	proton affinity (kcal/mol)
NC(=[OH+])CC(=O)C(O)S	O	213.4
NC(=O)CC(=O)C(O)[SH2+]	S	196.5